**Electron affinities of radicals (calculated, gas phase, 298.15 K, from a machine-learned potential, ±0.5 kcal/mol)**

radical: anion | electron affinity (kcal/mol)
C=C[CH]C(=O)C=CCC(=O)OC: C=C[CH-]C(=O)C=CCC(=O)OC | 48.3
C=CCC(=O)C=C[CH]C(=O)OC: C=CCC(=O)C=C[CH-]C(=O)OC | 58.6